**Conformers (calculated, isolated molecules, atoms numbered as in the SMILES, hydrogens last, from a machine-learned potential, ±0.1 kcal/mol)**

CC(=O)c1cccc2ccc(C(C)C)cc12:

conformer	shape	relative energy (kcal/mol)
1	C1-C2-C4-C5 -23°; C10-C11-C12-C13 64°	0.00
2	C1-C2-C4-C5 -20°; C10-C11-C12-C13 123°	0.27
3	C1-C2-C4-C5 -134°; C10-C11-C12-C13 61°	1.80
4	C1-C2-C4-C5 -135°; C10-C11-C12-C13 -116°	2.16

CC(=O)c1cccc2ccc(C(F)(F)F)cc12:

conformer	shape	relative energy (kcal/mol)
1	C1-C2-C4-C5 21°; C10-C11-C12-F13 -176°	0.00
2	C1-C2-C4-C5 -136°; C10-C11-C12-F13 179°	1.81

CC(=O)c1cccc2ccc(C)cc12:

conformer	shape	relative energy (kcal/mol)
1	C1-C2-C4-C5 -20°	0.00
2	C1-C2-C4-C5 -137°	1.83

CC(=O)c1cccc2ccc(C3CC3)cc12:

conformer	shape	relative energy (kcal/mol)
1	C1-C2-C4-C5 -18°; C10-C11-C12-C13 148°	0.00
2	C1-C2-C4-C5 -19°; C10-C11-C12-C13 -33°	0.03
3	C1-C2-C4-C5 8°; C10-C11-C12-C13 143°	0.03
4	C1-C2-C4-C5 -135°; C10-C11-C12-C13 -146°	2.09
5	C1-C2-C4-C5 135°; C10-C11-C12-C13 -150°	2.60

CC(=O)c1cccc2ccc(CN)cc12:

conformer	shape	relative energy (kcal/mol)
1	C1-C2-C4-C5 -20°; C10-C11-C12-N13 -54°; C11-C12-N13-H26 176°	0.00
2	C1-C2-C4-C5 16°; C10-C11-C12-N13 -52°; C11-C12-N13-H26 177°	0.06
3	C1-C2-C4-C5 -22°; C10-C11-C12-N13 -71°; C11-C12-N13-H26 -56°	0.34
4	C1-C2-C4-C5 21°; C10-C11-C12-N13 83°; C11-C12-N13-H26 -58°	0.35
5	C1-C2-C4-C5 -135°; C10-C11-C12-N13 -53°; C11-C12-N13-H26 -65°	1.99

CC(=O)c1cccc2ccc(CO)cc12:

conformer	shape	relative energy (kcal/mol)
1	C1-C2-C4-C5 -21°; C10-C11-C12-O13 -59°; C11-C12-O13-H26 -58°	0.00
2	C1-C2-C4-C5 -20°; C10-C11-C12-O13 42°; C11-C12-O13-H26 -173°	1.20
3	C1-C2-C4-C5 -136°; C10-C11-C12-O13 -165°; C11-C12-O13-H26 66°	2.24
4	C1-C2-C4-C5 -138°; C10-C11-C12-O13 178°; C11-C12-O13-H26 178°	2.53